**Reaction enthalpies from bond strengths (calculated, gas phase, 298.15 K, bond dissociation enthalpies in kJ/mol, from a machine-learned potential, ±2 kJ/mol)**

CCc1ccc2nc(C=O)[nH]c2c1 + N (ammonia) → Nc1ccc2nc(C=O)[nH]c2c1 + CC (ethane): ΔH 18.5 kJ/mol
  broken: C-C in CCc1ccc2nc(C=O)[nH]c2c1 429.8, N-H in N (ammonia) 448.6
  formed: C-N in Nc1ccc2nc(C=O)[nH]c2c1 437.1, C-H in CC (ethane) 422.8

C=CCCC(=S)c1cccs1 + CCl (chloromethane) → C (methane) + C=CCCC(=S)c1ccc(Cl)s1: ΔH -7.0 kJ/mol
  broken: H-C in C=CCCC(=S)c1cccs1 490.0, C-Cl in CCl (chloromethane) 349.7
  formed: H-C in C (methane) 438.0, C-Cl in C=CCCC(=S)c1ccc(Cl)s1 408.7